**Computed tautomeric equilibria (gas phase, 298.15 K, ±1.4 kJ/mol)**

tautomer A	tautomer B	ΔH (A to B) (kJ/mol)	ΔG (A to B) (kJ/mol)
CC(=O)CN=[N+]=[N-]	CC(O)=CN=[N+]=[N-]	19	21
CC(=O)CN=[N+]=[N-]	C=C(O)CN=[N+]=[N-]	46	49